# Calculated enthalpies of isomers of C12H13NO3 (gas phase, 298.15 K, machine-learned potential, ±0.7 kcal/mol)

isomer: relative enthalpy (kcal/mol)
O=[N+]([O-])c1ccc(/C(=C\CO)C2CC2)cc1: 110.8
CC(C)C(=C=O)Cc1ccc([N+](=O)[O-])cc1: 91.7
C=C(C)C/C(O)=C/c1ccc([N+](=O)[O-])cc1: 90.9
c1coc(COCOCc2ccncc2)c1: 53.8
COC(CC=O)(OC)c1ccc(C#N)cc1: 43.9
COc1ccc(CC(=O)C[C@@H](O)C#N)cc1: 34.9
C=CO[C@@H](/C=C/C(=O)O)c1ccc(N)cc1: 32.0
CC(=O)[C@@H](O)[C@H](O)Cc1ccc(C#N)cc1: 16.8
CC(=O)OC[C@@H](CO)c1ccc(C#N)cc1: 11.8
CC[C@@H]1C(=O)NC(=O)[C@H]1Oc1ccccc1: 0.3
CC(=O)CNC(=O)c1cccc(C(C)=O)c1: 0.3
CC(=O)NCC(=O)c1cccc(C(C)=O)c1: 0.0